**Computed electron affinities of radicals (gas phase, 298.15 K, ±0.5 kcal/mol)**

radical: anion | electron affinity (kcal/mol)
- [C]#Cc1ncc(SC)cn1: [C-]#Cc1ncc(SC)cn1 | 83.1
- [C]#Cc1ncc([N+](=O)[O-])cn1: [C-]#Cc1ncc([N+](=O)[O-])cn1 | 94.6
- [CH2]C(=O)c1ncc(C=C)cn1: C=Cc1cnc(C([CH2-])=O)nc1 | 47.3
- C=Cc1cnc([NH])nc1: C=Cc1cnc([NH-])nc1 | 59.3
- C=Cc1cnc([N]C(C)=O)nc1: C=Cc1cnc([N-]C(C)=O)nc1 | 70.8
- [CH2]C(=O)Nc1ncc(C=C)cn1: C=Cc1cnc(NC([CH2-])=O)nc1 | 47.4
- C=Cc1cnc([O])nc1: C=Cc1cnc([O-])nc1 | 73.5